Proton affinities (calculated, isolated molecules, 298.15 K, ±2 kJ/mol)

CC(C)CN(C)C(=O)CN(C)C:

ion formed,atom,proton affinity (kJ/mol)
CC(C)CN(C)C(=O)C[NH+](C)C,N,997.7
CC(C)CN(C)C(=[OH+])CN(C)C,O,974.2

O=C(c1ccccc1)C1CO1:

ion formed,atom,proton affinity (kJ/mol)
[OH+]=C(c1ccccc1)C1CO1,O,880.4

C#CC1CCNC(=O)C1:

ion formed,atom,proton affinity (kJ/mol)
C#CC1CCNC(=[OH+])C1,O,909.2

CC(=O)NC1CCN(C(C)C)C1:

ion formed,atom,proton affinity (kJ/mol)
CC(=O)NC1CC[NH+](C(C)C)C1,N,1024.3

CC(=O)NCC#CCCN:

ion formed,atom,proton affinity (kJ/mol)
CC(=O)NCC#CCC[NH3+],N,1000.0